Conformers of C[C@@H](c1ccccc1)[C@@H](OCc1cnncn1)OC(F)(F)F (calculated, isolated molecules, atoms numbered as in the SMILES, hydrogens last, ±0.4 kJ/mol):

conformer: shape | ΔE (kJ/mol)
1: C1-C2-C3-C4 26°; C1-C2-C9-O10 -58°; C2-C9-O10-C11 -166°; C9-O10-C11-C12 77°; O10-C11-C12-C13 24° | 0.00
2: C1-C2-C3-C4 46°; C1-C2-C9-O10 180°; C2-C9-O10-C11 -171°; C9-O10-C11-C12 179°; O10-C11-C12-C13 17° | 7.73
3: C1-C2-C3-C4 -137°; C1-C2-C9-O10 56°; C2-C9-O10-C11 -172°; C9-O10-C11-C12 171°; O10-C11-C12-C13 3° | 8.28
4: C1-C2-C3-C4 -145°; C1-C2-C9-O10 -59°; C2-C9-O10-C11 -119°; C9-O10-C11-C12 171°; O10-C11-C12-C13 2° | 8.85